**Calculated vibrations (isolated molecules, harmonic)**

N[C@H]1CC[C@H]1OC(F)(F)F, C5H8F3NO

Harmonic vibrations (cm^-1): 54, 68, 104, 197, 204, 292, 324, 389, 423, 449, 559, 608, 636, 666, 697, 741, 843, 861, 899, 939, 972, 974, 1023, 1074, 1139, 1175, 1178, 1201, 1240, 1259, 1265, 1273, 1300, 1302, 1327, 1412, 1428, 1477, 1503, 1668, 3069, 3078, 3084, 3114, 3140, 3154, 3508, 3594
Zero-point energy: 3.774 eV
Entropy at 298.15 K (vibrations below 60 cm^-1 counted as 60): 401.9 J/(mol K)
Rotational constants (GHz): 2.358, 0.939, 0.807

N[C@H]1CC[C@H]1Oc1ccccc1, C10H13NO

Harmonic vibrations (cm^-1): 50, 73, 113, 147, 206, 233, 270, 343, 393, 421, 459, 517, 523, 621, 622, 675, 704, 752, 766, 824, 833, 866, 899, 909, 927, 956, 978, 979, 997, 1015, 1026, 1045, 1064, 1102, 1146, 1170, 1176, 1191, 1205, 1238, 1260, 1280, 1282, 1289, 1301, 1331, 1358, 1375, 1431, 1477, 1491, 1502, 1532, 1637, 1652, 1669, 3048, 3070, 3076, 3078, 3132, 3144, 3183, 3190, 3204, 3212, 3220, 3505, 3589
Zero-point energy: 5.824 eV
Entropy at 298.15 K (vibrations below 60 cm^-1 counted as 60): 423.3 J/(mol K)
Rotational constants (GHz): 2.380, 0.527, 0.467

N[C@H]1CC[C@@H]1Oc1ccccc1, C10H13NO

Harmonic vibrations (cm^-1): 40, 65, 118, 149, 212, 235, 270, 341, 359, 420, 434, 515, 551, 592, 611, 633, 703, 765, 788, 819, 831, 835, 861, 899, 939, 946, 977, 996, 1002, 1015, 1045, 1062, 1102, 1114, 1133, 1170, 1187, 1191, 1208, 1234, 1248, 1260, 1272, 1283, 1317, 1330, 1358, 1386, 1439, 1486, 1491, 1510, 1532, 1636, 1652, 1661, 3014, 3064, 3076, 3079, 3137, 3146, 3183, 3190, 3204, 3211, 3223, 3504, 3594
Zero-point energy: 5.818 eV
Entropy at 298.15 K (vibrations below 60 cm^-1 counted as 60): 425.2 J/(mol K)
Rotational constants (GHz): 2.528, 0.477, 0.432